## Geometry and vibrations of CC(C)(C)N[C@@H](OC(=O)[C@H]1OCCS1)n1nnnc1Cl, C10H16ClN5O3S (computed, gas phase, Å, at the energy minimum)

36
CC(C)(C)N[C@@H](OC(=O)[C@H]1OCCS1)n1nnnc1Cl C10H16ClN5O3S
H 1.10 -2.18 -1.40
H 1.05 -3.85 -2.00
H -1.23 -4.14 -1.46
C -1.61 2.17 1.11
C 0.68 -3.17 -1.24
C 0.75 0.63 0.65
H -0.57 -3.41 1.99
H -1.68 1.23 1.66
O 0.66 -1.22 2.56
H 0.64 1.34 -1.22
H 0.54 0.94 1.67
H -1.62 0.78 -2.05
C 0.23 -1.52 1.48
Cl 2.97 1.32 2.93
H -2.61 2.60 1.08
N 4.00 -0.04 -0.42
N 2.18 0.46 0.53
H -0.60 4.05 -0.54
N 0.31 1.58 -0.29
O 0.16 -0.66 0.43
H -0.75 3.18 -2.07
N 4.33 0.40 0.82
H -2.20 3.63 -1.17
C -1.17 3.29 -1.07
C -0.84 -3.16 -1.19
S 1.17 -3.80 0.38
C -1.11 1.97 -0.31
H -1.25 -2.40 -1.84
C -1.98 0.94 -1.04
O -1.27 -2.87 0.15
H -1.99 -0.02 -0.52
N 2.72 -0.01 -0.61
C 3.18 0.70 1.38
H -3.01 1.30 -1.11
H -0.96 2.85 1.66
C -0.24 -2.90 1.09

Vibrational wavenumbers, cm⁻¹: 23, 28, 30, 38, 43, 60, 72, 80, 136, 165, 178, 202, 226, 232, 237, 251, 283, 292, 306, 312, 352, 380, 384, 420, 450, 488, 498, 514, 526, 589, 605, 696, 699, 723, 725, 731, 757, 774, 839, 848, 864, 923, 933, 946, 948, 953, 966, 980, 1004, 1012, 1045, 1059, 1059, 1094, 1124, 1138, 1186, 1215, 1231, 1240, 1254, 1255, 1271, 1281, 1298, 1307, 1320, 1330, 1369, 1398, 1398, 1406, 1411, 1433, 1461, 1485, 1485, 1492, 1492, 1494, 1504, 1514, 1522, 1529, 1539, 1798, 3030, 3034, 3037, 3056, 3088, 3101, 3108, 3110, 3112, 3112, 3124, 3130, 3136, 3153, 3156, 3525
Zero-point energy: 7.636 eV
Entropy at 298.15 K (vibrations below 60 cm^-1 counted as 60): 618.5 J/(mol K)
Rotational constants (GHz): 0.323, 0.271, 0.191